**Computed isomers (isolated molecules, 298.15 K, ±0.01 eV)**

C13H22N2O4S

isomer,ΔH relative to the lowest isomer listed (eV)
O=C(O[C@@H]1CCCNCO1)[C@@H]1CN[C@@H]2SCOCC[C@@H]21,0.126
O=C(O[C@@H]1CCCNCO1)[C@H]1CN[C@@H]2SCOCC[C@@H]21,0.000
O=C(O[C@@H]1CCCNCO1)[C@@H]1CN[C@@H]2SCOCC[C@H]21,0.065
O=C(O[C@@H]1CCCNCO1)[C@H]1CN[C@@H]2SCOCC[C@H]21,0.114

C5H8ClN

isomer,ΔH relative to the lowest isomer listed (eV)
CC/C=C\C=N/Cl,0.120
CC/C=C/C=N\Cl,0.027
CC/C=C/C=N/Cl,0.000
CC/C=C\C=N\Cl,0.081

C8H16N2O2

isomer,ΔH relative to the lowest isomer listed (eV)
COC(=O)CN(C)/C=C\N(C)C,0.000
COC(=O)CN(C)/C=C/N(C)C,0.023